Computed vibrations (gas phase, harmonic)

O=C(O)CCC(=O)/C=C(\O)c1ccc(Cl)cc1, C12H11ClO4

Frequencies (harmonic, cm-1): 12, 22, 41, 55, 74, 84, 123, 153, 199, 226, 255, 287, 311, 340, 369, 412, 447, 475, 490, 514, 533, 559, 626, 639, 651, 676, 688, 733, 737, 784, 827, 833, 839, 860, 931, 948, 972, 976, 992, 1006, 1033, 1064, 1099, 1122, 1127, 1158, 1169, 1203, 1221, 1260, 1293, 1308, 1325, 1329, 1387, 1399, 1430, 1439, 1454, 1462, 1475, 1531, 1614, 1642, 1654, 1686, 1818, 3050, 3072, 3103, 3130, 3157, 3201, 3210, 3217, 3225, 3236, 3773
Zero-point energy: 132.6 kcal/mol
Entropy at 298.15 K (vibrations below 60 cm^-1 counted as 60): 536.3 J/(mol K)
Rotational constants (GHz): 1.545, 0.129, 0.125

O=C(O)CCC(=O)/C=C(\O)c1ccc(F)cc1, C12H11FO4

Frequencies (harmonic, cm-1): 12, 26, 42, 58, 79, 90, 126, 169, 209, 249, 259, 319, 339, 368, 405, 420, 470, 486, 509, 517, 555, 587, 631, 642, 652, 686, 695, 744, 784, 796, 830, 831, 854, 864, 931, 950, 967, 976, 987, 1007, 1033, 1064, 1100, 1118, 1156, 1169, 1180, 1221, 1259, 1273, 1297, 1319, 1326, 1326, 1386, 1401, 1432, 1444, 1454, 1462, 1479, 1551, 1635, 1652, 1658, 1686, 1817, 3051, 3071, 3105, 3132, 3159, 3203, 3213, 3221, 3226, 3234, 3773
Zero-point energy: 133.5 kcal/mol
Entropy at 298.15 K (vibrations below 60 cm^-1 counted as 60): 526.3 J/(mol K)
Rotational constants (GHz): 1.574, 0.157, 0.151

O=C/C(O)=C/C(=O)CB(O)O, C5H7BO5

Frequencies (harmonic, cm-1): 28, 64, 86, 129, 152, 175, 198, 284, 326, 369, 432, 456, 506, 544, 596, 616, 650, 747, 765, 809, 834, 882, 909, 952, 970, 1015, 1034, 1102, 1114, 1152, 1182, 1294, 1370, 1376, 1406, 1447, 1462, 1474, 1628, 1683, 1774, 2990, 3027, 3127, 3235, 3284, 3726, 3852
Zero-point energy: 81.8 kcal/mol
Entropy at 298.15 K (vibrations below 60 cm^-1 counted as 60): 437.0 J/(mol K)
Rotational constants (GHz): 2.551, 0.485, 0.424

O=C/C(O)=C/C(=O)CCC(=O)O, C7H8O5

Frequencies (harmonic, cm-1): 19, 44, 62, 110, 126, 136, 181, 224, 262, 324, 344, 454, 504, 522, 524, 589, 616, 644, 656, 721, 812, 837, 897, 915, 940, 973, 1005, 1015, 1071, 1134, 1165, 1194, 1221, 1265, 1325, 1367, 1385, 1424, 1440, 1452, 1462, 1469, 1654, 1698, 1774, 1818, 2988, 3050, 3074, 3102, 3129, 3227, 3306, 3772
Zero-point energy: 93.5 kcal/mol
Entropy at 298.15 K (vibrations below 60 cm^-1 counted as 60): 457.7 J/(mol K)
Rotational constants (GHz): 2.329, 0.400, 0.383

O=C/C(O)=C\C(=O)CCC(=O)O, C7H8O5

Frequencies (harmonic, cm-1): 15, 27, 47, 89, 136, 168, 189, 253, 266, 311, 336, 384, 492, 513, 523, 544, 627, 653, 670, 695, 709, 825, 866, 873, 930, 969, 1001, 1026, 1062, 1104, 1165, 1218, 1259, 1275, 1320, 1329, 1360, 1402, 1435, 1452, 1455, 1462, 1687, 1720, 1743, 1817, 3046, 3072, 3098, 3123, 3129, 3183, 3639, 3772
Zero-point energy: 93.6 kcal/mol
Entropy at 298.15 K (vibrations below 60 cm^-1 counted as 60): 459.0 J/(mol K)
Rotational constants (GHz): 2.128, 0.410, 0.381

O=C/C(O)=C\C(=O)CCF, C6H7FO3

Frequencies (harmonic, cm-1): 22, 68, 103, 104, 160, 195, 221, 290, 332, 382, 412, 524, 561, 672, 682, 749, 801, 875, 880, 970, 1028, 1036, 1077, 1089, 1125, 1230, 1270, 1306, 1314, 1354, 1373, 1434, 1454, 1473, 1527, 1683, 1722, 1738, 3044, 3084, 3085, 3123, 3143, 3183, 3637
Zero-point energy: 79.4 kcal/mol
Entropy at 298.15 K (vibrations below 60 cm^-1 counted as 60): 423.1 J/(mol K)
Rotational constants (GHz): 4.158, 0.501, 0.450